A distorted molecule: calculated forces (nN, ±0.014) and positions (pm); atoms in the order of the SMILES, hydrogens last

# COC[C@](N)(O)C1CCC1

Energy above the relaxed shape: 749 zJ

| atom | Fx (nN) | Fy (nN) | Fz (nN) | x (pm) | y (pm) | z (pm) |
| --- | --- | --- | --- | --- | --- | --- |
| C1 | -8.106 | 0.147 | -1.631 | 90.3 | 126.7 | 304.6 |
| O2 | 8.764 | 9.510 | 4.295 | 72.0 | 54.5 | 169.8 |
| C3 | -2.586 | 0.430 | -1.173 | -29.0 | -28.1 | 160.8 |
| C4 | -11.496 | -3.747 | -2.298 | -3.8 | -90.8 | 31.5 |
| N5 | -5.273 | 14.725 | -10.417 | -99.7 | -221.4 | 28.0 |
| O6 | 8.004 | -1.020 | -0.565 | 117.1 | -132.4 | 8.0 |
| C7 | 4.836 | -3.602 | -4.757 | -63.8 | -0.5 | -75.2 |
| C8 | -4.954 | 4.262 | -1.226 | -40.8 | -61.5 | -225.0 |
| C9 | -1.638 | -0.436 | -3.993 | -3.8 | 89.6 | -270.0 |
| C10 | -1.176 | 8.653 | 2.765 | 26.6 | 109.9 | -122.7 |
| H11 | 4.778 | -0.081 | -0.687 | -26.1 | 169.8 | 318.5 |
| H12 | 2.552 | 0.695 | -1.982 | 76.8 | 57.0 | 393.9 |
| H13 | -1.794 | -3.050 | 0.093 | 166.8 | 212.1 | 300.1 |
| H14 | -0.872 | -0.125 | 0.026 | -125.4 | 20.6 | 167.0 |
| H15 | -0.824 | -5.758 | 5.434 | -10.7 | -92.3 | 234.2 |
| H16 | 7.066 | -11.398 | 8.353 | -61.2 | -282.1 | 77.2 |
| H17 | 0.718 | 0.365 | 2.647 | -111.6 | -249.4 | -72.5 |
| H18 | -2.505 | -0.896 | -0.326 | 189.9 | -71.6 | 37.8 |
| H19 | -1.645 | 0.490 | 0.988 | -164.9 | 27.4 | -66.5 |
| H20 | 2.187 | -0.550 | 1.599 | -134.1 | -92.2 | -283.3 |
| H21 | 1.552 | -1.588 | -0.258 | 41.3 | -126.4 | -227.7 |
| H22 | 4.709 | -2.130 | 1.564 | -109.4 | 144.4 | -306.7 |
| H23 | -3.305 | -0.198 | 3.961 | 80.0 | 102.1 | -358.8 |
| H24 | -0.095 | -1.562 | 0.073 | 133.0 | 114.2 | -99.0 |
| H25 | 1.103 | -3.136 | -2.486 | -6.8 | 214.7 | -69.5 |